Calculated isomers of C8H8N2O3 (gas phase, 298.15 K, machine-learned potential, ±0.01 eV)

isomer,ΔH relative to the lowest isomer listed (eV)
C#Cc1oc(N)c(/C=N\O)c1CO,0.050
C#Cc1oc(N)c(/C=N/O)c1CO,0.000